Isomers (calculated, isolated molecules, 298.15 K)

C7H13NO3 (±0.9 kJ/mol)

| isomer | ΔH relative to the lowest isomer listed (kJ/mol) |
| --- | --- |
| CC(=O)N/C=C\OCCCO | 0 |
| CC(=O)N/C=C/OCCCO | 11 |

C12H15N2OPS (±1.1 kJ/mol)

| isomer | ΔH relative to the lowest isomer listed (kJ/mol) |
| --- | --- |
| CNC#Cc1cccc([P@@](C)[C@H](S)C(N)=O)c1 | 0 |
| CNC#Cc1cccc([P@@](C)[C@@H](S)C(N)=O)c1 | 1 |

C11H21NO3 (±1 kJ/mol)

| isomer | ΔH relative to the lowest isomer listed (kJ/mol) |
| --- | --- |
| CO[C@@H]1C[C@@H]2CN[C@@H](CO)CC[C@@H]2CO1 | 0 |
| CO[C@@H]1C[C@@H]2CN[C@H](CO)CC[C@@H]2CO1 | 3 |
| CO[C@@H]1C[C@H]2CN[C@@H](CO)CC[C@H]2CO1 | 5 |
| CO[C@@H]1C[C@H]2CN[C@@H](CO)CC[C@@H]2CO1 | 10 |

C8H7NO3S (±2 kJ/mol)

| isomer | ΔH relative to the lowest isomer listed (kJ/mol) |
| --- | --- |
| O=C1NC(=O)[C@@H](c2cccs2)[C@@H]1O | 0 |
| NC(=O)C(=O)CC(=O)c1cccs1 | 32 |
| N#Cc1ccc(CS(=O)(=O)O)cc1 | 63 |
| N#CCOC(=O)OCc1cccs1 | 106 |
| N#CCOS(=O)(=O)c1ccccc1 | 144 |
| O=C(S)Cc1ccc([N+](=O)[O-])cc1 | 294 |
| O=C(CS)c1cccc([N+](=O)[O-])c1 | 318 |
| O=C(C[N+](=O)[O-])c1cccc(S)c1 | 326 |

C5H10N2O2 (±1.7 kJ/mol)

| isomer | ΔH relative to the lowest isomer listed (kJ/mol) |
| --- | --- |
| N=C(CN)CCC(=O)O | 0 |
| N=C(CCN)CC(=O)O | 14 |
| CC/C(CC(N)=O)=N/O | 105 |
| CCC/C(=N\O)C(N)=O | 111 |
| CC(=O)C/C(CN)=N\O | 186 |
| CN(C)/C(CC=O)=N/O | 243 |
| CN(C)C/C(C=O)=N\O | 259 |
| NCC/C(=N\O)[C@@H]1CO1 | 312 |

C16H21NO3S2 (±4 kJ/mol)

| isomer | ΔH relative to the lowest isomer listed (kJ/mol) |
| --- | --- |
| O=S(=O)(c1ccccc1)[C@@]12O[C@H]3CCCC[C@@H]3C[C@@H]1NCS2 | 0 |
| NS(=O)(=O)c1ccccc1/C=C/[C@@H]1CCO[C@H]2CCCS[C@@H]12 | 19 |
| CS(=O)(=O)[C@@]1(CCCc2ccc3ccoc3c2)NCCCS1 | 46 |

C5H4F3NO4 (±1 kJ/mol)

| isomer | ΔH relative to the lowest isomer listed (kJ/mol) |
| --- | --- |
| O=C(O)[C@H]1NC(=O)[C@@H]1OC(F)(F)F | 0 |
| O=C(O)[C@@H]1NC(=O)[C@@H]1OC(F)(F)F | 2 |

C4H8N2OS (±0.8 kJ/mol)

| isomer | ΔH relative to the lowest isomer listed (kJ/mol) |
| --- | --- |
| NC(=O)C/N=C/CS | 0 |
| NC(=O)C/N=C\CS | 13 |